Geometry (computed, isolated molecules, Å, at the energy minimum):

31
C15H13FOS
C -0.753 1.103 -3.459
H 0.782 -3.399 1.829
H 0.606 0.246 4.112
H 1.032 -2.514 -2.631
H -1.467 -1.144 -0.394
H -1.258 2.132 1.884
H -0.432 2.161 0.290
C 1.056 -1.590 0.708
C 0.723 -0.288 3.179
C 0.830 -2.319 1.880
C 1.151 -0.200 0.794
C 0.965 0.431 2.017
H -0.551 3.655 1.265
H -2.974 0.764 -0.919
F -2.644 2.378 -2.903
H -0.580 1.740 -4.314
H 1.813 -3.205 -0.536
C -2.109 0.552 -1.529
C -0.454 2.573 1.297
S 1.102 2.214 2.129
H 0.485 -2.258 3.994
O 0.911 2.577 3.552
H 0.922 -0.180 -3.810
C -1.831 1.346 -2.628
C -0.150 -0.782 -2.052
H 1.372 0.379 -0.094
C 1.229 -2.293 -0.576
C -1.262 -0.512 -1.247
C 0.748 -1.917 -1.771
C 0.077 0.027 -3.167
C 0.661 -1.676 3.101

Structure: C[S@@](=O)c1cccc(/C=C\c2ccc(F)cc2)c1